Reaction thermochemistry, computed (gas phase, 298.15 K, ±0.03 eV)

| reaction | reaction enthalpy (eV) |
| --- | --- |
| CN=C(C)n1c(OCC2CC(OC)C2)nc(Cl)c1Br + water, O -> COC1CC(COc2nc(Cl)c(Br)n2C(C)=O)C1 + methylamine, CN | -0.110 |
| COC1CC(COc2nc(Cl)c(Br)n2C(C)(O)C#N)C1 -> COC1CC(COc2nc(Cl)c(Br)n2C(C)=O)C1 + hydrogen cyanide, C#N | 0.062 |
| C#CN1C(=O)CC(S(C)(=O)=O)C1Cl + hydrogen chloride, Cl -> C#CN1CC(S(C)(=O)=O)CC1=O + chlorine, ClCl | 1.270 |
| C#CN1CC(S(C)(=O)=O)C(Cl)C1=O + hydrogen chloride, Cl -> C#CN1CC(S(C)(=O)=O)CC1=O + chlorine, ClCl | 1.058 |
| CC(=O)C1CC(Cc2ccc([N+](=O)[O-])cc2)OC1=O + water, O -> CC(=O)C1CC(Cc2ccccc2)OC1=O + nitric acid, O[N+](=O)[O-] | 1.274 |
| CC1CC(Cc2ccccc2)OC1=O + acetaldehyde, CC=O -> CC(=O)C1CC(Cc2ccccc2)OC1=O + methane, C | -0.405 |
| CS(=O)(=O)c1cccc(CO)c1 + hydrogen chloride, Cl -> CS(=O)(=O)c1cccc(CCl)c1 + water, O | -0.243 |
| O=S(=O)(CCl)c1cccc(CCl)c1 + hydrogen chloride, Cl -> CS(=O)(=O)c1cccc(CCl)c1 + chlorine, ClCl | 0.998 |
| CSC1C=CC2C=CC1CC2 -> CSC1C=CC=CC=C1 + ethylene, C=C | 1.275 |
| CSC1C=CC(Br)C(Br)C=C1 -> CSC1C=CC=CC=C1 + bromine, BrBr | 0.794 |
| NC1OCCCCC1Cl + hydrogen chloride, Cl -> NC1CCCCCO1 + chlorine, ClCl | 1.297 |
| NC1CCCC(Cl)CO1 + hydrogen chloride, Cl -> NC1CCCCCO1 + chlorine, ClCl | 1.365 |